Bond lengths and angles (computed, gas phase, atoms numbered as in the SMILES, hydrogens last)

C=C(S)/C=C/c1ccccc1

bond: length (Å)
C1=C2: 1.343
C2-S3: 1.770
C2-C4: 1.457
C4=C5: 1.343
C5-C6: 1.464
C6:C7: 1.398
C7:C8: 1.390
C8:C9: 1.389
C9:C10: 1.393
C10:C11: 1.387
C11:C6: 1.400

angle: value (degrees)
C1-C2-S3: 118.1
C1-C2-C4: 121.2
S3-C2-C4: 120.7
C2-C4-C5: 125.9
C4-C5-C6: 125.8
C5-C6-C7: 118.7
C5-C6-C11: 123.0
C7-C6-C11: 118.3
C6-C7-C8: 121.1
C7-C8-C9: 120.0
C8-C9-C10: 119.5
C9-C10-C11: 120.4
C10-C11-C6: 120.7

CN[C@@H]1SCC[C@@H]2CNCOC[C@H]21

bond: length (Å)
C1-N2: 1.455
N2-C3: 1.441
C3-S4: 1.855
S4-C5: 1.808
C5-C6: 1.530
C6-C7: 1.531
C7-C8: 1.532
C8-N9: 1.457
N9-C10: 1.429
C10-O11: 1.424
O11-C12: 1.416
C12-C13: 1.529
C13-C3: 1.536
C13-C7: 1.534

angle: value (degrees)
C1-N2-C3: 113.8
N2-C3-S4: 114.4
N2-C3-C13: 109.8
S4-C3-C13: 111.7
C3-S4-C5: 97.3
S4-C5-C6: 111.7
C5-C6-C7: 112.6
C6-C7-C8: 110.4
C6-C7-C13: 109.3
C8-C7-C13: 115.5
C7-C8-N9: 115.2
C8-N9-C10: 115.6
N9-C10-O11: 116.5
C10-O11-C12: 113.0

C=C[C@@H](O/C=C/CN)c1ccc(C(F)(F)F)cc1

bond: length (Å)
C1=C2: 1.330
C2-C3: 1.501
C3-O4: 1.416
O4-C5: 1.360
C5=C6: 1.334
C6-C7: 1.495
C7-N8: 1.464
C3-C9: 1.516
C9:C10: 1.393
C10:C11: 1.386
C11:C12: 1.393
C12-C13: 1.499
C13-F14: 1.337
C13-F15: 1.342
C13-F16: 1.338
C12:C17: 1.388
C17:C18: 1.390
C18:C9: 1.390

angle: value (degrees)
C1-C2-C3: 124.9
C2-C3-O4: 108.2
C2-C3-C9: 110.1
O4-C3-C9: 111.7
C3-O4-C5: 117.0
O4-C5-C6: 128.6
C5-C6-C7: 121.1
C6-C7-N8: 109.6
C3-C9-C10: 119.7
C3-C9-C18: 120.7
C10-C9-C18: 119.5
C9-C10-C11: 120.3
C10-C11-C12: 119.7
C11-C12-C13: 119.5

NS(=O)(=O)[C@@H]1CCC[C@@]2([C@H](O)CO)C[C@@H]12

bond: length (Å)
N1-S2: 1.643
S2=O3: 1.429
S2=O4: 1.436
S2-C5: 1.785
C5-C6: 1.532
C6-C7: 1.523
C7-C8: 1.523
C8-C9: 1.517
C9-C10: 1.511
C10-O11: 1.429
C10-C12: 1.520
C12-O13: 1.410
C9-C14: 1.505
C14-C15: 1.506
C15-C5: 1.519
C15-C9: 1.508

angle: value (degrees)
N1-S2-O3: 107.4
N1-S2-O4: 108.2
N1-S2-C5: 103.9
O3-S2-O4: 120.7
O3-S2-C5: 108.4
O4-S2-C5: 106.9
S2-C5-C6: 110.1
S2-C5-C15: 104.5
C6-C5-C15: 114.7
C5-C6-C7: 111.7
C6-C7-C8: 109.8
C7-C8-C9: 113.4
C8-C9-C10: 113.3
C8-C9-C14: 116.6

NS(=O)(=O)[C@@H]1CCC[C@@]2([C@H](O)CO)C[C@H]12

bond: length (Å)
N1-S2: 1.645
S2=O3: 1.440
S2=O4: 1.426
S2-C5: 1.777
C5-C6: 1.555
C6-C7: 1.554
C7-C8: 1.573
C8-C9: 1.521
C9-C10: 1.531
C10-O11: 1.416
C10-C12: 1.523
C12-O13: 1.411
C9-C14: 1.526
C14-C15: 1.501
C15-C5: 1.514
C15-C9: 1.500

angle: value (degrees)
N1-S2-O3: 105.3
N1-S2-O4: 109.1
N1-S2-C5: 101.6
O3-S2-O4: 120.8
O3-S2-C5: 110.4
O4-S2-C5: 108.0
S2-C5-C6: 113.3
S2-C5-C15: 120.1
C6-C5-C15: 103.2
C5-C6-C7: 113.3
C6-C7-C8: 116.5
C7-C8-C9: 106.9
C8-C9-C10: 111.7
C8-C9-C14: 133.7

CSc1nnc(NC(N)=O)c([Si](C)(C)CC(C)C)n1

bond: length (Å)
C1-S2: 1.797
S2-C3: 1.747
C3:N4: 1.316
N4:N5: 1.346
N5:C6: 1.318
C6-N7: 1.379
N7-C8: 1.404
C8-N9: 1.345
C8=O10: 1.216
C6:C11: 1.433
C11-Si12: 1.911
Si12-C13: 1.868
Si12-C14: 1.855
Si12-C15: 1.877
C15-C16: 1.535
C16-C17: 1.525
C16-C18: 1.525
C11:N19: 1.318
N19:C3: 1.357

angle: value (degrees)
C1-S2-C3: 100.5
S2-C3-N4: 120.2
S2-C3-N19: 113.6
N4-C3-N19: 126.2
C3-N4-N5: 117.7
N4-N5-C6: 119.3
N5-C6-N7: 119.4
N5-C6-C11: 121.9
N7-C6-C11: 118.8
C6-N7-C8: 131.8
N7-C8-N9: 116.3
N7-C8-O10: 118.4
N9-C8-O10: 125.3
C6-C11-Si12: 126.7